## Computed geometry (isolated molecules, Å, at the energy minimum)

27
C8H14N2O2S
H 0.847 1.517 1.962
C -1.501 -0.068 0.010
S -2.167 -1.749 -1.609
C -0.791 -0.577 -1.274
H -2.704 1.095 -1.148
O 3.876 0.876 1.374
H -0.305 -0.841 1.624
H 0.755 -1.804 -2.045
N 2.980 1.178 0.599
C 1.786 0.264 0.521
H -1.269 0.560 2.021
H 2.029 -0.540 1.214
H -3.518 -0.979 0.325
H 0.522 -2.001 -0.328
N -2.139 1.200 -0.312
C -0.632 0.130 1.244
H -0.725 0.207 -2.030
H -2.166 -2.032 0.820
H 2.649 -0.753 -1.138
O 2.973 2.170 -0.114
H -2.767 1.472 0.436
C 0.558 -1.254 -1.124
C 0.575 1.040 1.019
H 1.597 0.583 -1.582
C -2.487 -1.259 0.124
H 0.321 1.831 0.313
C 1.703 -0.264 -0.902
SMILES: N[C@]12CC[C@H]([N+](=O)[O-])CC[C@H]1SC2

20
C7H9F3O
C 0.619 -1.400 -0.369
H -0.542 3.004 0.342
C 0.316 2.339 0.312
H -0.794 -2.890 -2.177
C -1.412 -2.327 -1.478
C 0.993 2.398 1.657
H -0.481 -3.066 0.319
O -1.374 0.736 -0.117
C -0.682 -2.103 -0.151
H 1.032 2.698 -0.427
H 1.857 0.284 -0.489
F 2.153 1.729 1.673
F 0.225 1.879 2.619
C 0.849 -0.077 -0.334
H -2.333 -2.885 -1.315
C -0.178 0.943 -0.051
F 1.264 3.662 1.998
H -1.319 -1.522 0.511
H 1.471 -2.032 -0.594
H -1.664 -1.370 -1.931
SMILES: CC/C=C\C(=O)CC(F)(F)F

18
C4H8N4O2
C -0.752 0.589 0.758
C -0.785 -1.687 0.196
C 0.351 1.324 0.449
N 1.227 1.232 -0.642
O -1.236 0.937 1.970
H 0.887 0.639 -1.388
H 0.109 -2.241 -2.522
N 0.380 -1.798 -0.604
N -0.448 1.959 2.479
N 0.169 -1.401 -1.963
H 1.475 2.136 -1.012
O -1.420 -0.377 0.112
H -1.555 -2.365 -0.159
C 0.486 2.166 1.585
H 1.130 -1.229 -0.232
H -0.719 -0.914 -2.035
H -0.531 -1.890 1.235
H 1.231 2.921 1.773
SMILES: NNCOc1oncc1N

16
C4H8F2O2
H 2.001 0.152 -2.109
C -0.322 -0.020 0.472
H -2.269 0.637 -0.169
H -0.057 -1.048 -1.389
O 0.098 1.213 1.001
O 0.136 -1.092 1.249
H -0.278 1.273 1.885
C 1.675 0.173 -1.071
H 1.951 1.117 -0.610
H 1.088 -1.159 1.126
F 2.381 -0.833 -0.400
F -2.277 0.177 1.783
C -1.837 -0.104 0.501
H -0.312 0.696 -1.547
H -2.169 -1.107 0.239
C 0.191 -0.077 -0.962
SMILES: OC(O)(CF)CCF

22
C7H14O
C 1.078 -2.063 -0.214
C -0.989 2.373 1.510
C 0.628 -0.614 -0.090
H 2.669 0.095 -0.281
C -0.743 -0.421 -0.733
H -0.708 1.732 -1.016
C -1.539 1.326 0.897
O 0.190 -2.986 0.400
H -1.430 -1.163 -0.323
H 1.458 1.348 -0.515
H -2.303 1.008 -1.056
H 1.117 -2.350 -1.266
C 1.684 0.300 -0.700
H -0.347 3.061 0.974
H -0.658 -0.630 -1.803
H -2.176 0.657 1.468
H 0.202 -2.822 1.344
H 1.740 0.153 -1.781
C -1.338 0.977 -0.544
H 2.087 -2.172 0.196
H -1.169 2.575 2.556
H 0.548 -0.382 0.978
SMILES: C=CCC[C@H](C)CO

34
C17H16O
H -2.855 2.133 2.121
C 1.051 -2.514 -1.187
H 2.540 2.407 -3.507
H 0.940 3.491 -1.968
C 1.670 -0.272 -1.650
C 2.048 1.824 -2.742
C -0.976 1.879 1.135
C 0.512 1.696 -0.875
C -1.313 2.832 3.402
H -1.461 -5.266 -0.191
C 2.314 0.466 -2.638
H 2.491 -3.586 -0.037
H 0.301 -0.273 -0.012
O 2.011 -1.602 -1.561
H -2.175 -3.396 -1.649
H 3.005 -0.032 -3.302
C -1.856 2.350 4.518
H -1.391 2.498 5.482
C 1.466 -3.561 -0.376
C -1.157 -3.444 -1.288
C -0.414 2.385 0.033
C 1.149 2.434 -1.876
C -1.898 2.653 2.031
C -0.258 -2.450 -1.656
C 0.784 0.328 -0.769
H -0.641 3.412 -0.233
H -0.564 -1.634 -2.294
H -0.753 0.864 1.448
C 0.559 -4.554 -0.024
H 0.882 -5.370 0.607
H -0.377 3.377 3.454
H -2.095 3.628 1.580
C -0.756 -4.497 -0.472
H -2.786 1.796 4.493
SMILES: C=CC/C=C/c1cccc(Oc2ccccc2)c1